Conformers of CC(=O)[C@@H]1CCN[C@H]([C@H](C)NS(=O)(=O)c2ccccc2)[C@@H]1O (computed, gas phase, atoms numbered as in the SMILES, hydrogens last, ±0.1 kcal/mol)

conformer  shape                                                                                                                                                                                                                              ΔE (kcal/mol)
1          C1-C2-C4-C5 -63°; N7-C8-C9-C10 174°; C8-C9-N11-S12 -146°; C9-N11-S12-O13 -52°; N11-S12-C15-C16 -97°; C2 on C4 equatorial; C9 on C8 equatorial; O22 on C21 axial; hydrogen bond N11-H···N7 2.18 Å; hydrogen bond O22-H···O3 2.02 Å  0.00
2          C1-C2-C4-C5 171°; N7-C8-C9-C10 -167°; C8-C9-N11-S12 -121°; C9-N11-S12-O13 57°; N11-S12-C15-C16 -83°; C2 on C4 equatorial; C9 on C8 equatorial; O22 on C21 axial; hydrogen bond O22-H···N7 2.28 Å                                   1.50
3          C1-C2-C4-C5 26°; N7-C8-C9-C10 76°; C8-C9-N11-S12 -123°; C9-N11-S12-O13 54°; N11-S12-C15-C16 95°; C2 on C4 equatorial; C9 on C8 equatorial; O22 on C21 axial; hydrogen bond O22-H···O13 1.92 Å                                      1.87
4          C1-C2-C4-C5 170°; N7-C8-C9-C10 -174°; C8-C9-N11-S12 -143°; C9-N11-S12-O13 -163°; N11-S12-C15-C16 -101°; C2 on C4 equatorial; C9 on C8 equatorial; O22 on C21 axial; hydrogen bond O22-H···N7 2.29 Å                                2.04
5          C1-C2-C4-C5 177°; N7-C8-C9-C10 171°; C8-C9-N11-S12 -140°; C9-N11-S12-O13 177°; N11-S12-C15-C16 80°; C2 on C4 equatorial; C9 on C8 equatorial; O22 on C21 axial; hydrogen bond N11-H···N7 2.20 Å                                    3.67